## Bond lengths and angles (calculated, gas phase, atoms numbered as in the SMILES, hydrogens last)

### CN(C)c1ccnc(C#N)c1

| bond | length (Å) |
| --- | --- |
| C1-N2 | 1.449 |
| N2-C3 | 1.448 |
| N2-C4 | 1.365 |
| C4:C5 | 1.406 |
| C5:C6 | 1.385 |
| C6:N7 | 1.335 |
| N7:C8 | 1.337 |
| C8-C9 | 1.446 |
| C9#N10 | 1.157 |
| C8:C11 | 1.387 |
| C11:C4 | 1.406 |

| angle | value (degrees) |
| --- | --- |
| C1-N2-C3 | 118.2 |
| C1-N2-C4 | 119.1 |
| C3-N2-C4 | 119.0 |
| N2-C4-C5 | 122.3 |
| N2-C4-C11 | 121.7 |
| C5-C4-C11 | 116.0 |
| C4-C5-C6 | 119.6 |
| C5-C6-N7 | 125.1 |
| C6-N7-C8 | 114.8 |
| N7-C8-C9 | 116.3 |
| N7-C8-C11 | 125.7 |
| C9-C8-C11 | 118.0 |
| C8-C9-N10 | 177.6 |
| C8-C11-C4 | 118.9 |

### N[C@@]1(OC(F)F)CC[C@@H](OC(F)(F)F)C1

| bond | length (Å) |
| --- | --- |
| N1-C2 | 1.421 |
| C2-O3 | 1.484 |
| O3-C4 | 1.340 |
| C4-F5 | 1.362 |
| C4-F6 | 1.363 |
| C2-C7 | 1.521 |
| C7-C8 | 1.528 |
| C8-C9 | 1.536 |
| C9-O10 | 1.450 |
| O10-C11 | 1.334 |
| C11-F12 | 1.322 |
| C11-F13 | 1.339 |
| C11-F14 | 1.341 |
| C9-C15 | 1.534 |
| C15-C2 | 1.526 |

| angle | value (degrees) |
| --- | --- |
| N1-C2-O3 | 112.1 |
| N1-C2-C7 | 113.5 |
| N1-C2-C15 | 112.9 |
| O3-C2-C7 | 102.5 |
| O3-C2-C15 | 112.4 |
| C7-C2-C15 | 102.6 |
| C2-O3-C4 | 120.9 |
| O3-C4-F5 | 112.7 |
| O3-C4-F6 | 112.2 |
| F5-C4-F6 | 105.3 |
| C2-C7-C8 | 103.3 |
| C7-C8-C9 | 105.3 |
| C8-C9-O10 | 107.6 |
| C8-C9-C15 | 106.1 |

### N[C@@]1(OC(F)F)CC[C@H](OC(F)(F)F)C1

| bond | length (Å) |
| --- | --- |
| N1-C2 | 1.431 |
| C2-O3 | 1.461 |
| O3-C4 | 1.343 |
| C4-F5 | 1.357 |
| C4-F6 | 1.364 |
| C2-C7 | 1.527 |
| C7-C8 | 1.531 |
| C8-C9 | 1.538 |
| C9-O10 | 1.448 |
| O10-C11 | 1.334 |
| C11-F12 | 1.321 |
| C11-F13 | 1.341 |
| C11-F14 | 1.339 |
| C9-C15 | 1.530 |
| C15-C2 | 1.520 |

| angle | value (degrees) |
| --- | --- |
| N1-C2-O3 | 113.0 |
| N1-C2-C7 | 110.1 |
| N1-C2-C15 | 109.2 |
| O3-C2-C7 | 115.0 |
| O3-C2-C15 | 105.9 |
| C7-C2-C15 | 102.9 |
| C2-O3-C4 | 120.0 |
| O3-C4-F5 | 112.5 |
| O3-C4-F6 | 112.6 |
| F5-C4-F6 | 105.0 |
| C2-C7-C8 | 102.7 |
| C7-C8-C9 | 105.8 |
| C8-C9-O10 | 107.9 |
| C8-C9-C15 | 106.1 |

### O=Cc1cc(Br)nc(O)n1

| bond | length (Å) |
| --- | --- |
| O1=C2 | 1.206 |
| C2-C3 | 1.497 |
| C3:C4 | 1.386 |
| C4:C5 | 1.387 |
| C5-Br6 | 1.880 |
| C5:N7 | 1.320 |
| N7:C8 | 1.336 |
| C8-O9 | 1.332 |
| C8:N10 | 1.325 |
| N10:C3 | 1.334 |

| angle | value (degrees) |
| --- | --- |
| O1-C2-C3 | 122.7 |
| C2-C3-C4 | 120.9 |
| C2-C3-N10 | 115.3 |
| C4-C3-N10 | 123.8 |
| C3-C4-C5 | 114.8 |
| C4-C5-Br6 | 119.7 |
| C4-C5-N7 | 123.5 |
| Br6-C5-N7 | 116.8 |
| C5-N7-C8 | 115.7 |
| N7-C8-O9 | 116.8 |
| N7-C8-N10 | 127.3 |
| O9-C8-N10 | 115.9 |
| C8-N10-C3 | 114.9 |

### CSNC(=S)Nc1ccc(F)cc1

| bond | length (Å) |
| --- | --- |
| C1-S2 | 1.804 |
| S2-N3 | 1.679 |
| N3-C4 | 1.381 |
| C4=S5 | 1.656 |
| C4-N6 | 1.349 |
| N6-C7 | 1.412 |
| C7:C8 | 1.394 |
| C8:C9 | 1.388 |
| C9:C10 | 1.382 |
| C10-F11 | 1.343 |
| C10:C12 | 1.382 |
| C12:C13 | 1.389 |
| C13:C7 | 1.393 |

| angle | value (degrees) |
| --- | --- |
| C1-S2-N3 | 101.9 |
| S2-N3-C4 | 126.8 |
| N3-C4-S5 | 118.7 |
| N3-C4-N6 | 113.6 |
| S5-C4-N6 | 127.7 |
| C4-N6-C7 | 128.8 |
| N6-C7-C8 | 117.2 |
| N6-C7-C13 | 122.8 |
| C8-C7-C13 | 119.9 |
| C7-C8-C9 | 120.6 |
| C8-C9-C10 | 118.4 |
| C9-C10-F11 | 118.9 |
| C9-C10-C12 | 122.1 |
| F11-C10-C12 | 119.0 |